## Computed bond dissociation enthalpies (isolated molecules, 298.15 K, ±0.02 eV)

### C#CC1=CC(C(=O)O)C1

bond  radicals formed                              bond dissociation enthalpy (eV)
C-C   [C]#C + O=C(O)C1C=[C]C1                      6.133
C-C   C#CC1=C[CH]C1 + O=[C]O                       3.399
C-O   C#CC1=CC([C]=O)C1 + hydroxyl radical ([OH])  4.729
C-H   [C]#CC1=CC(C(=O)O)C1 + hydrogen atom ([H])   5.675
C-H   C#CC1=[C]C(C(=O)O)C1 + hydrogen atom ([H])   4.919
C-H   C#CC1=C[C](C(=O)O)C1 + hydrogen atom ([H])   3.569
O-H   C#CC1=CC(C([O])=O)C1 + hydrogen atom ([H])   4.753
C-H   C#CC1=CC(C(=O)O)[CH]1 + hydrogen atom ([H])  4.053

### C#CC1=CC(CC#N)C1

bond  radicals formed                            bond dissociation enthalpy (eV)
C-C   [C]#C + N#CCC1C=[C]C1                      6.118
C-C   C#CC1=C[CH]C1 + [CH2]C#N                   3.038
C-C   C#CC1=CC([CH2])C1 + [C]#N                  5.217
C-H   [C]#CC1=CC(CC#N)C1 + hydrogen atom ([H])   5.693
C-H   C#CC1=[C]C(CC#N)C1 + hydrogen atom ([H])   4.892
C-H   C#CC1=C[C](CC#N)C1 + hydrogen atom ([H])   3.748
C-H   C#CC1=CC([CH]C#N)C1 + hydrogen atom ([H])  4.018
C-H   C#CC1=CC(CC#N)[CH]1 + hydrogen atom ([H])  4.021

### C#CC1=CC(c2ccc(F)cc2)C1

bond  radicals formed                                   bond dissociation enthalpy (eV)
C-C   [C]#C + Fc1ccc(C2C=[C]C2)cc1                      6.122
C-C   C#CC1=C[CH]C1 + Fc1cc[c]cc1                       3.936
C-F   C#CC1=CC(c2cc[c]cc2)C1 + fluorine atom ([F])      5.491
C-H   [C]#CC1=CC(c2ccc(F)cc2)C1 + hydrogen atom ([H])   5.652
C-H   C#CC1=[C]C(c2ccc(F)cc2)C1 + hydrogen atom ([H])   4.875
C-H   C#CC1=C[C](c2ccc(F)cc2)C1 + hydrogen atom ([H])   3.377
C-H   C#CC1=CC(c2[c]cc(F)cc2)C1 + hydrogen atom ([H])   4.899
C-H   C#CC1=CC(c2c[c]c(F)cc2)C1 + hydrogen atom ([H])   4.985
C-H   C#CC1=CC(c2ccc(F)cc2)[CH]1 + hydrogen atom ([H])  4.005

### C#CC1=CC(c2ccc(N)cc2)C1

bond  radicals formed                                   bond dissociation enthalpy (eV)
C-C   [C]#C + Nc1ccc(C2C=[C]C2)cc1                      6.118
C-C   C#CC1=C[CH]C1 + Nc1cc[c]cc1                       3.938
C-N   C#CC1=CC(c2cc[c]cc2)C1 + amino radical ([NH2])    4.513
C-H   [C]#CC1=CC(c2ccc(N)cc2)C1 + hydrogen atom ([H])   5.620
C-H   C#CC1=[C]C(c2ccc(N)cc2)C1 + hydrogen atom ([H])   4.860
C-H   C#CC1=C[C](c2ccc(N)cc2)C1 + hydrogen atom ([H])   3.336
C-H   C#CC1=CC(c2[c]cc(N)cc2)C1 + hydrogen atom ([H])   4.878
C-H   C#CC1=CC(c2c[c]c(N)cc2)C1 + hydrogen atom ([H])   4.900
N-H   C#CC1=CC(c2ccc([NH])cc2)C1 + hydrogen atom ([H])  3.904
C-H   C#CC1=CC(c2ccc(N)cc2)[CH]1 + hydrogen atom ([H])  4.002

### C#CC1=CCC1

bond  radicals formed                      bond dissociation enthalpy (eV)
C-C   [C]#C + [C]1=CCC1                    6.116
C-H   [C]#CC1=CCC1 + hydrogen atom ([H])   5.622
C-H   C#CC1=[C]CC1 + hydrogen atom ([H])   4.871
C-H   C#CC1=C[CH]C1 + hydrogen atom ([H])  3.753
C-H   C#CC1=CC[CH]1 + hydrogen atom ([H])  4.008

### C#CC1C=C(C(F)(F)F)C1

bond  radicals formed                                bond dissociation enthalpy (eV)
C-C   [C]#C + FC(F)(F)C1=C[CH]C1                     5.005
C-C   C#CC1C=[C]C1 + F[C](F)F                        4.807
C-F   C#CC1C=C([C](F)F)C1 + fluorine atom ([F])      5.025
C-H   [C]#CC1C=C(C(F)(F)F)C1 + hydrogen atom ([H])   5.793
C-H   C#C[C]1C=C(C(F)(F)F)C1 + hydrogen atom ([H])   3.575
C-H   C#CC1[C]=C(C(F)(F)F)C1 + hydrogen atom ([H])   4.959
C-H   C#CC1[CH]C(C(F)(F)F)=C1 + hydrogen atom ([H])  4.065